Computed positions (Å), relaxed molecules. Atoms in no particular order

atom x y z
C1 -1.15 0.92 -0.33
N2 -0.11 -1.06 -1.33
H3 0.91 -2.60 -2.26
H4 -1.41 1.83 -0.86
H5 2.29 1.92 1.68
H6 -1.90 0.73 0.44
H7 -0.42 -1.90 -3.21
C8 -1.16 -0.22 -1.33
H9 -0.78 -2.98 -1.86
O10 0.13 1.17 0.29
H11 1.86 1.31 3.30
O12 -0.72 0.29 2.42
S13 0.47 0.46 1.66
C14 -0.10 -2.20 -2.22
H15 0.59 -0.98 -0.61
C16 1.48 1.71 2.37
H17 0.86 2.59 2.54
O18 1.29 -0.68 1.37
O19 -2.12 -0.31 -2.07

Bonds of each atom but hydrogen, with their lengths:
C1: H4 1.08, H6 1.09, C8 1.52, O10 1.44
N2: C8 1.34, C14 1.45, H15 1.01
C8: C1 1.52, N2 1.34, O19 1.22
O10: C1 1.44, S13 1.58
O12: S13 1.42
S13: O10 1.58, O12 1.42, C16 1.76, O18 1.43
C14: N2 1.45, H3 1.09, H7 1.08, H9 1.10
C16: H5 1.08, H11 1.08, S13 1.76, H17 1.09
O18: S13 1.43
O19: C8 1.22

Double bonds: C8=O19, O12=S13, S13=O18

SMILES: CNC(=O)COS(C)(=O)=O

Atoms in the order of the SMILES: C14, N2, C8, O19, C1, O10, S13, C16, O18, O12


atom x y z
N1 1.20 -3.77 -0.40
C2 0.84 -1.95 1.12
C3 -0.79 2.79 0.83
H4 -1.27 2.47 -2.58
C5 -0.34 1.96 1.84
C6 0.39 -1.13 0.09
H7 0.75 -3.42 -2.37
N8 -0.45 0.99 -0.70
H9 -0.28 2.30 2.86
C10 0.36 -1.67 -1.20
C11 1.22 -3.25 0.83
H12 1.57 -3.90 1.62
C13 0.77 -2.98 -1.38
H14 0.03 -1.07 -2.03
C15 -0.83 2.24 -0.44
H16 0.88 -1.57 2.13
O17 -1.66 4.17 -1.54
H18 -1.10 3.81 1.00
C19 -1.29 3.02 -1.63
N20 0.04 0.70 1.61
C21 -0.03 0.26 0.35

Bonds of each atom but hydrogen, with their lengths:
N1: C11 1.34, C13 1.33
C2: C6 1.39, C11 1.39, H16 1.08
C3: C5 1.38, C15 1.38, H18 1.08
C5: C3 1.38, H9 1.08, N20 1.34
C6: C2 1.39, C10 1.40, C21 1.48
N8: C15 1.33, C21 1.35
C10: C6 1.40, C13 1.38, H14 1.08
C11: N1 1.34, C2 1.39, H12 1.08
C13: N1 1.33, H7 1.08, C10 1.38
C15: C3 1.38, N8 1.33, C19 1.50
O17: C19 1.21
C19: H4 1.10, C15 1.50, O17 1.21
N20: C5 1.34, C21 1.34
C21: C6 1.48, N8 1.35, N20 1.34

Double bond: O17=C19
Aromatic bonds: N1:C11, N1:C13, C2:C6, C2:C11, C3:C5, C3:C15, C5:N20, C6:C10, N8:C15, N8:C21, C10:C13, N20:C21

SMILES: O=Cc1ccnc(-c2ccncc2)n1

Atoms in the order of the SMILES: O17, C19, C15, C3, C5, N20, C21, C6, C2, C11, N1, C13, C10, N8


atom x y z
N1 -1.21 -0.79 2.33
C2 0.02 -2.09 -1.40
O3 0.39 3.09 1.04
H4 -1.10 -1.08 3.29
H5 0.71 0.11 2.02
H6 0.51 2.97 -1.58
C7 -0.31 1.03 -1.66
C8 -0.69 0.05 -0.53
C9 -0.78 0.96 0.71
H10 -1.66 -0.39 -0.76
H11 -0.50 1.11 2.81
H12 2.30 -1.45 -0.23
N13 0.10 2.20 -1.06
H14 0.18 -1.75 -2.42
C15 -0.36 0.36 2.04
O16 -0.30 0.81 -2.84
C17 -0.02 2.21 0.32
H18 0.70 -2.92 -1.19
H19 1.86 0.19 0.23
C20 1.66 -0.60 -0.48
H21 -1.00 -2.44 -1.30
N22 0.27 -1.04 -0.41
H23 -1.82 1.27 0.81
H24 1.94 -0.25 -1.49
H25 -0.91 -1.57 1.75

Bonds of each atom but hydrogen, with their lengths:
N1: H4 1.01, C15 1.46, H25 1.02
C2: H14 1.09, H18 1.09, H21 1.08, N22 1.46
O3: C17 1.21
C7: C8 1.54, N13 1.38, O16 1.20
C8: C7 1.54, C9 1.54, H10 1.09, N22 1.46
C9: C8 1.54, C15 1.52, C17 1.51, H23 1.09
N13: H6 1.02, C7 1.38, C17 1.39
C15: N1 1.46, H5 1.10, C9 1.52, H11 1.08
O16: C7 1.20
C17: O3 1.21, C9 1.51, N13 1.39
C20: H12 1.09, H19 1.08, N22 1.46, H24 1.10
N22: C2 1.46, C8 1.46, C20 1.46

Double bonds: O3=C17, C7=O16

SMILES: CN(C)[C@@H]1C(=O)NC(=O)[C@@H]1CN

Atoms in the order of the SMILES: C20, N22, C2, C8, C7, O16, N13, C17, O3, C9, C15, N1


atom x y z
O1 0.65 0.76 2.12
O2 2.01 1.25 -0.90
H3 -0.44 -1.88 1.21
H4 -1.17 -2.02 -2.58
C5 0.73 1.86 -0.82
H6 0.62 2.41 0.12
H7 0.68 2.57 -1.64
Si8 2.84 0.57 0.32
C9 -0.38 0.84 -0.94
C10 0.08 -1.57 2.12
C11 -2.58 0.07 -0.31
H12 -1.64 1.82 0.50
C13 0.90 -0.37 1.79
C14 -1.28 -1.17 -1.91
H15 -0.65 -1.32 2.88
H16 0.66 -0.37 -2.36
H17 -3.48 0.19 0.27
H18 0.71 -2.40 2.45
C19 -0.25 -0.24 -1.79
C20 -1.55 0.99 -0.19
O21 1.97 -0.67 1.03
H22 3.99 -0.10 -0.30
H23 3.24 1.54 1.34
C24 -2.45 -1.02 -1.17
H25 -3.24 -1.74 -1.26

Bonds of each atom but hydrogen, with their lengths:
O1: C13 1.20
O2: C5 1.42, Si8 1.62
C5: O2 1.42, H6 1.09, H7 1.09, C9 1.51
Si8: O2 1.62, O21 1.67, H22 1.47, H23 1.46
C9: C5 1.51, C19 1.38, C20 1.40
C10: H3 1.09, C13 1.49, H15 1.08, H18 1.09
C11: H17 1.08, C20 1.39, C24 1.39
C13: O1 1.20, C10 1.49, O21 1.35
C14: H4 1.09, C19 1.39, C24 1.39
C19: C9 1.38, C14 1.39, H16 1.08
C20: C9 1.40, C11 1.39, H12 1.08
O21: Si8 1.67, C13 1.35
C24: C11 1.39, C14 1.39, H25 1.07

Double bond: O1=C13
Aromatic bonds: C9:C19, C9:C20, C11:C20, C11:C24, C14:C19, C14:C24

SMILES: CC(=O)O[SiH2]OCc1ccccc1

Atoms in the order of the SMILES: C10, C13, O1, O21, Si8, O2, C5, C9, C19, C14, C24, C11, C20


atom x y z
C1 -1.14 -3.66 -2.62
C2 -0.93 -1.63 -1.36
H3 0.68 -2.52 -2.48
C4 0.98 3.71 1.01
H5 -0.49 1.22 -0.02
C6 -0.10 -0.48 -0.84
C7 -0.36 -2.60 -2.18
H8 1.24 -1.90 0.03
C9 1.35 1.33 1.30
H10 0.63 0.51 3.15
C11 1.86 0.01 0.78
C12 0.77 -0.97 0.33
O13 -0.99 0.53 -0.47
H14 1.08 4.60 0.40
O15 0.80 -0.02 -1.83
H16 2.54 0.18 -0.06
H17 -0.71 -4.43 -3.26
C18 -2.97 -2.88 -1.52
H19 1.95 2.44 -0.43
H20 -4.01 -3.02 -1.28
H21 0.27 0.28 -2.56
C22 0.35 3.77 2.25
C23 0.72 1.41 2.54
C24 1.47 2.49 0.54
C25 -2.27 -1.78 -1.03
H26 0.10 -1.20 1.16
N27 -2.43 -3.82 -2.30
H28 -0.04 4.71 2.61
H29 -2.77 -1.06 -0.40
C30 0.23 2.61 3.01
H31 2.44 -0.48 1.57
H32 -0.26 2.66 3.98

Bonds of each atom but hydrogen, with their lengths:
C1: C7 1.39, H17 1.09, N27 1.34
C2: C6 1.51, C7 1.39, C25 1.39
C4: H14 1.08, C22 1.39, C24 1.40
C6: C2 1.51, C12 1.54, O13 1.40, O15 1.41
C7: C1 1.39, C2 1.39, H3 1.09
C9: C11 1.51, C23 1.39, C24 1.39
C11: C9 1.51, C12 1.53, H16 1.09, H31 1.10
C12: C6 1.54, H8 1.08, C11 1.53, H26 1.09
O13: H5 0.96, C6 1.40
O15: C6 1.41, H21 0.95
C18: H20 1.08, C25 1.39, N27 1.34
C22: C4 1.39, H28 1.08, C30 1.39
C23: C9 1.39, H10 1.09, C30 1.38
C24: C4 1.40, C9 1.39, H19 1.08
C25: C2 1.39, C18 1.39, H29 1.08
N27: C1 1.34, C18 1.34
C30: C22 1.39, C23 1.38, H32 1.09

Aromatic bonds: C1:C7, C1:N27, C2:C7, C2:C25, C4:C22, C4:C24, C9:C23, C9:C24, C18:C25, C18:N27, C22:C30, C23:C30

SMILES: OC(O)(CCc1ccccc1)c1ccncc1

Atoms in the order of the SMILES: O13, C6, O15, C12, C11, C9, C23, C30, C22, C4, C24, C2, C25, C18, N27, C1, C7


atom x y z
F1 0.59 4.22 0.53
F2 -0.41 2.87 -0.81
H3 -0.43 -3.79 0.64
H4 -3.02 -3.55 -0.44
C5 0.79 3.26 -0.38
C6 1.63 2.17 0.19
H7 -2.04 -1.43 -0.51
H8 0.82 -1.69 0.69
C9 -1.25 -3.25 0.19
F10 1.41 3.85 -1.42
H11 2.10 0.26 0.78
C12 1.32 0.87 0.34
C13 -0.01 -1.16 0.24
H14 2.61 2.52 0.50
C15 -1.19 -1.94 -0.06
C16 0.10 0.16 0.01
O17 -2.30 -4.07 -0.05
H18 -0.72 0.70 -0.44

Bonds of each atom but hydrogen, with their lengths:
F1: C5 1.34
F2: C5 1.33
C5: F1 1.34, F2 1.33, C6 1.49, F10 1.35
C6: C5 1.49, C12 1.34, H14 1.09
C9: H3 1.08, C15 1.33, O17 1.35
F10: C5 1.35
C12: C6 1.34, H11 1.08, C16 1.45
C13: H8 1.08, C15 1.45, C16 1.34
C15: H7 1.09, C9 1.33, C13 1.45
C16: C12 1.45, C13 1.34, H18 1.08
O17: H4 0.97, C9 1.35

Double bonds: C6=C12, C9=C15, C13=C16

C9=C15 E: O17 and C13 on opposite sides
C13=C16 E: C15 and C12 on opposite sides
C12=C6 Z: C16 and C5 on the same side

SMILES: O/C=C/C=C/C=C\C(F)(F)F

Atoms in the order of the SMILES: O17, C9, C15, C13, C16, C12, C6, C5, F1, F10, F2